Reaction energies (computed, isolated molecules, 298.15 K, ±3 to 6 kJ/mol)

| reaction | type | ΔH (kJ/mol) | ΔG (kJ/mol) |
| --- | --- | --- | --- |
| CN(C)c1cnc(NC(=O)NC2CCCCNC2)s1 + O[N+](=O)[O-] (nitric acid) → CN(C)c1sc(NC(=O)NC2CCCCNC2)nc1[N+](=O)[O-] + O (water) | nitration of the aromatic ring with nitric acid | -101.1 | -96.4 |
| CN(C)c1cnc(NC(=O)NC2CCCCNC2)s1 + ClCl (chlorine) → CN(C)c1sc(NC(=O)NC2CCCCNC2)nc1Cl + Cl (hydrogen chloride) | chlorination of the aromatic ring | -116.1 | -113.4 |
| CN(C)c1cnc(NC(=O)NC2CCCCNC2)s1 + ClCl (chlorine) → CN(C)c1cnc(NC(=O)NC2(Cl)CCCCNC2)s1 + Cl (hydrogen chloride) | chlorination of a saturated carbon | -131.9 | -124.4 |
| CN(C)c1cnc(NC(=O)NC2CCCCNC2)s1 + O (water) → CN(C)c1cnc(N)s1 + O=C(O)NC1CCCCNC1 | hydrolysis of the C(=O)-N bond | 11.5 | 0.6 |
| CN(C)c1cnc(NC(=O)NC2CCCCNC2)s1 + O (water) → CN(C)c1cnc(NC(=O)O)s1 + NC1CCCCNC1 | hydrolysis of the C(=O)-N bond | 28.0 | 19.5 |
| CN(C)c1cnc(NC(=O)NC2CCCCNC2)s1 + ClCl (chlorine) → CN(C)c1cnc(NC(=O)NC2CCCCNC2Cl)s1 + Cl (hydrogen chloride) | chlorination of a saturated carbon | -147.1 | -144.9 |
| CN(C)c1cnc(O)[nH]1 + O[N+](=O)[O-] (nitric acid) → CN(C)c1[nH]c(O)nc1[N+](=O)[O-] + O (water) | nitration of the aromatic ring with nitric acid | -120.9 | -113.8 |
| CN(C)c1cnc(O)[nH]1 + ClCl (chlorine) → CN(CCl)c1cnc(O)[nH]1 + Cl (hydrogen chloride) | chlorination of a saturated carbon | -136.2 | -133.7 |
| CN(C)c1cnc(O)[nH]1 + ClCl (chlorine) → CN(C)c1[nH]c(O)nc1Cl + Cl (hydrogen chloride) | chlorination of the aromatic ring | -116.4 | -114.6 |
| CN(C)c1cnc(P(C)C)c(C=NO)c1 + ClCl (chlorine) → CN(C)c1cnc(P(C)C)c(C=NO)c1Cl + Cl (hydrogen chloride) | chlorination of the aromatic ring | -100.2 | -93.4 |
| CN(C)c1cnc(P(C)C)c(C=NO)c1 + O[N+](=O)[O-] (nitric acid) → CN(C)c1cnc(P(C)C)c(C=NO)c1[N+](=O)[O-] + O (water) | nitration of the aromatic ring with nitric acid | -81.4 | -72.6 |
| CN(C)c1cnc(P(C)C)c(C=NO)c1 + O[N+](=O)[O-] (nitric acid) → CN(C)c1cc(C=NO)c(P(C)C)nc1[N+](=O)[O-] + O (water) | nitration of the aromatic ring with nitric acid | -106.0 | -99.5 |
| CN(C)c1cnc(P(C)C)c(C=NO)c1 + ClCl (chlorine) → CN(C)c1cc(C=NO)c(P(C)C)nc1Cl + Cl (hydrogen chloride) | chlorination of the aromatic ring | -123.0 | -117.2 |
| CN(C)c1cnc(P(C)C)c(C=NO)c1 + C (methane) → C=NO + Cc1cc(N(C)C)cnc1P(C)C | exchange of groups with methane | 34.8 | 25.7 |
| CN(C)c1cnc(P(C)C)c(C=NO)c1 + ClCl (chlorine) → CN(C)c1cnc(P(C)CCl)c(C=NO)c1 + Cl (hydrogen chloride) | chlorination of a saturated carbon | -110.9 | -106.1 |
| CN(C)c1cnc(P(C)C)c(C=NO)c1 + ClCl (chlorine) → CN(CCl)c1cnc(P(C)C)c(C=NO)c1 + Cl (hydrogen chloride) | chlorination of a saturated carbon | -135.9 | -131.5 |
| CN(C)c1cnc(P(C)C)c(C=NO)c1 + [H][H] (hydrogen) → CN(C)c1cnc(P(C)C)c(CNO)c1 | hydrogenation of the C=N bond | -52.1 | -14.8 |
| CN(C)c1cnc(SCC2(Sc3ccccc3)CCNO2)nn1 + C (methane) → CC1(Sc2ccccc2)CCNO1 + CSc1ncc(N(C)C)nn1 | exchange of groups with methane | 21.1 | 3.9 |
| CN(C)c1cnc(SCC2(Sc3ccccc3)CCNO2)nn1 + ClCl (chlorine) → CN(C)c1cnc(SCC2(Sc3ccccc3)ONCC2Cl)nn1 + Cl (hydrogen chloride) | chlorination of a saturated carbon | -108.6 | -106.5 |
| CN(C)c1cnc(SCC2(Sc3ccccc3)CCNO2)nn1 + ClCl (chlorine) → CN(C)c1cnc(SCC2(Sc3ccccc3)CC(Cl)NO2)nn1 + Cl (hydrogen chloride) | chlorination of a saturated carbon | -120.0 | -117.6 |
| CN(C)c1cnc(SCC2(Sc3ccccc3)CCNO2)nn1 + OO (hydrogen peroxide) → CN(C)c1cnc(SCC2(S(=O)c3ccccc3)CCNO2)nn1 + O (water) | oxidation of the sulfur atom with hydrogen peroxide | -196.0 | -190.4 |
| CN(C)c1cnc(SCC2(Sc3ccccc3)CCNO2)nn1 + O[N+](=O)[O-] (nitric acid) → CN(C)c1cnc(SCC2(Sc3ccccc3[N+](=O)[O-])CCNO2)nn1 + O (water) | nitration of the aromatic ring with nitric acid | -99.3 | -90.3 |
| CN(C)c1cnc(SCC2(Sc3ccccc3)CCNO2)nn1 + ClCl (chlorine) → CN(C)c1cnc(SCC2(Sc3cccc(Cl)c3)CCNO2)nn1 + Cl (hydrogen chloride) | chlorination of the aromatic ring | -116.7 | -112.0 |
| CN(C)c1cnc(SCC2(Sc3ccccc3)CCNO2)nn1 + OO (hydrogen peroxide) → CN(C)c1cnc(S(=O)CC2(Sc3ccccc3)CCNO2)nn1 + O (water) | oxidation of the sulfur atom with hydrogen peroxide | -176.3 | -171.1 |
| CN(C)c1cnc(SCC2(Sc3ccccc3)CCNO2)nn1 + ClCl (chlorine) → CN(C)c1cnc(SCC2(Sc3ccc(Cl)cc3)CCNO2)nn1 + Cl (hydrogen chloride) | chlorination of the aromatic ring | -110.6 | -106.8 |
| CN(C)c1cnc2c(c1)CC([N+](=O)[O-])OC2NCc1ccccc1 + O[N+](=O)[O-] (nitric acid) → CN(C)c1cnc2c(c1)CC([N+](=O)[O-])OC2NCc1ccc([N+](=O)[O-])cc1 + O (water) | nitration of the aromatic ring with nitric acid | -126.4 | -118.2 |
| CN(C)c1cnc2c(c1)CC([N+](=O)[O-])OC2NCc1ccccc1 + ClCl (chlorine) → CN(C)c1cnc2c(c1)CC(Cl)([N+](=O)[O-])OC2NCc1ccccc1 + Cl (hydrogen chloride) | chlorination of a saturated carbon | -112.2 | -109.1 |
| CN(C)c1cnc2c(c1)CC([N+](=O)[O-])OC2NCc1ccccc1 + 3 [H][H] (hydrogen) → CN(C)c1cnc2c(c1)CC(N)OC2NCc1ccccc1 + 2 O (water) | reduction of the nitro group with hydrogen | -455.7 | -444.1 |
| CN(C)c1cnc2c(c1)CC([N+](=O)[O-])OC2NCc1ccccc1 + O[N+](=O)[O-] (nitric acid) → CN(C)c1cnc2c(c1[N+](=O)[O-])CC([N+](=O)[O-])OC2NCc1ccccc1 + O (water) | nitration of the aromatic ring with nitric acid | -97.2 | -88.8 |
| CN(C)c1cnc2c(c1)CC([N+](=O)[O-])OC2NCc1ccccc1 + ClCl (chlorine) → CN(C)c1cnc2c(c1Cl)CC([N+](=O)[O-])OC2NCc1ccccc1 + Cl (hydrogen chloride) | chlorination of the aromatic ring | -113.0 | -108.5 |
| CN(C)c1cnc2c(c1)CC([N+](=O)[O-])OC2NCc1ccccc1 + ClCl (chlorine) → CN(CCl)c1cnc2c(c1)CC([N+](=O)[O-])OC2NCc1ccccc1 + Cl (hydrogen chloride) | chlorination of a saturated carbon | -133.1 | -131.1 |
| CN(C)c1cnc2c(c1)CC([N+](=O)[O-])OC2NCc1ccccc1 + C (methane) → CNC1OC([N+](=O)[O-])Cc2cc(N(C)C)cnc21 + Cc1ccccc1 (toluene) | exchange of groups with methane | 25.0 | 5.8 |
| CN(C)c1cnc2c(c1)CC([N+](=O)[O-])OC2NCc1ccccc1 + ClCl (chlorine) → CN(C)c1cnc2c(c1)CC([N+](=O)[O-])OC2NCc1cccc(Cl)c1 + Cl (hydrogen chloride) | chlorination of the aromatic ring | -119.1 | -119.3 |
| CN(C)c1cncn1C + O[N+](=O)[O-] (nitric acid) → CN(C)c1c([N+](=O)[O-])ncn1C + O (water) | nitration of the aromatic ring with nitric acid | -122.4 | -118.5 |
| CN(C)c1cncn1C + ClCl (chlorine) → CN(C)c1cnc(Cl)n1C + Cl (hydrogen chloride) | chlorination of the aromatic ring | -119.6 | -117.2 |
| CN(C)c1cncn1C + ClCl (chlorine) → CN(CCl)c1cncn1C + Cl (hydrogen chloride) | chlorination of a saturated carbon | -136.1 | -134.8 |
| CN(C)c1cncn1C + ClCl (chlorine) → CN(C)c1cncn1CCl + Cl (hydrogen chloride) | chlorination of a saturated carbon | -119.1 | -116.3 |
| CN(C)c1cncn1C + O[N+](=O)[O-] (nitric acid) → CN(C)c1cnc([N+](=O)[O-])n1C + O (water) | nitration of the aromatic ring with nitric acid | -111.6 | -104.1 |
| CN(C)c1cncn1C + ClCl (chlorine) → CN(C)c1c(Cl)ncn1C + Cl (hydrogen chloride) | chlorination of the aromatic ring | -118.8 | -119.8 |